Computed tautomeric equilibria (isolated molecules, 298.15 K, ±0.6 kcal/mol):

tautomer A	tautomer B	ΔH (A to B) (kcal/mol)	ΔG (A to B) (kcal/mol)	B at equilibrium (%)
CCCNC(=O)OCC(C)C	CCCN=C(O)OCC(C)C	19.6	19.7	<1
CC(=O)C1CCC(C=O)CC1C(C)C	CC(=O)C1CCC(=CO)CC1C(C)C	9.3	9.6	<1
CC(=O)C1CCC(C=O)CC1C(C)C	CC(O)=C1CCC(C=O)CC1C(C)C	11.8	11.8	<1
CC(=O)C1CCC(C=O)CC1C(C)C	CC(O)=C1CCC(=CO)CC1C(C)C	18.5	18.8	<1
CC(=O)C1CCC(C=O)CC1C(C)C	C=C(O)C1CCC(C=O)CC1C(C)C	11.4	12.2	<1